Electron affinities of radicals (calculated, gas phase, 298.15 K, ±1.8 kJ/mol)

radical: anion | electron affinity (kJ/mol)
[C]#CCC=CBr: [C-]#CCC=CBr | 312